## Electron affinities of radicals, computed (gas phase, 298.15 K, ±0.03 eV)

radical,anion,electron affinity (eV)
COC(=O)c1cc([N]C(C)=O)nc(Cl)n1,COC(=O)c1cc([N-]C(C)=O)nc(Cl)n1,3.870
[CH2]C(=O)Nc1cc(C(=O)OC)nc(Cl)n1,[CH2-]C(=O)Nc1cc(C(=O)OC)nc(Cl)n1,2.663
O=C([CH]c1ccccc1)C(O)Cc1ccccc1,O=C([CH-]c1ccccc1)C(O)Cc1ccccc1,2.594
O=C(Cc1ccccc1)[C](O)Cc1ccccc1,O=C(Cc1ccccc1)[C-](O)Cc1ccccc1,1.616
[O]C(Cc1ccccc1)C(=O)Cc1ccccc1,O=C(Cc1ccccc1)C([O-])Cc1ccccc1,2.731
CN[C](C1Cc2[nH]ncc2SC(C#N)C1)S(C)(=O)=O,CN[C-](C1Cc2[nH]ncc2SC(C#N)C1)S(C)(=O)=O,2.135
CNC(C1CC2=C(C=N[N]2)SC(C#N)C1)S(C)(=O)=O,CNC(C1Cc2[n-]ncc2SC(C#N)C1)S(C)(=O)=O,3.784
CNC(C1C[C](C#N)Sc2cn[nH]c2C1)S(C)(=O)=O,CNC(C1Cc2[nH]ncc2S[C-](C#N)C1)S(C)(=O)=O,2.072
[CH2]S(=O)(=O)C(NC)C1Cc2[nH]ncc2SC(C#N)C1,[CH2-]S(=O)(=O)C(NC)C1Cc2[nH]ncc2SC(C#N)C1,3.027
C=CC1CCC([S])C(O)C1,C=CC1CCC([S-])C(O)C1,2.577
C=CC1CCC(S)C([O])C1,C=CC1CCC(S)C([O-])C1,2.373